Enthalpies of isomers (computed, gas phase, 298.15 K)

C9H18O (±1.9 kJ/mol)

{"isomer": "CCC[C@@H](CO)C1CCC1", "enthalpy_above_the_lowest_of_these_kj_per_mol": 114}
{"isomer": "C=C(C)[C@@H](CO)CC(C)C", "enthalpy_above_the_lowest_of_these_kj_per_mol": 73}
{"isomer": "CC[C@@H]1COCCC[C@H]1C", "enthalpy_above_the_lowest_of_these_kj_per_mol": 64}
{"isomer": "CC[C@@H]1CCCC[C@@H]1OC", "enthalpy_above_the_lowest_of_these_kj_per_mol": 44}
{"isomer": "CC[C@@H](C=O)CC(C)(C)C", "enthalpy_above_the_lowest_of_these_kj_per_mol": 31}
{"isomer": "CC(C)[C@@H]1CCC[C@H]1CO", "enthalpy_above_the_lowest_of_these_kj_per_mol": 26}
{"isomer": "CC[C@@H]1CCC[C@H](CC)O1", "enthalpy_above_the_lowest_of_these_kj_per_mol": 14}
{"isomer": "CC(=O)[C@@H](C)CC(C)(C)C", "enthalpy_above_the_lowest_of_these_kj_per_mol": 0}

C8H12OS (±0.8 kJ/mol)

{"isomer": "C=C/C=C\\OCC(=C)SC", "enthalpy_above_the_lowest_of_these_kj_per_mol": 1}
{"isomer": "C=C/C=C/OCC(=C)SC", "enthalpy_above_the_lowest_of_these_kj_per_mol": 0}